Bond dissociation enthalpies, calculated (isolated molecules, 298.15 K, ±0.6 kcal/mol):

**NC(=O)C=CC(=O)CC(=O)O**

bond: radicals formed | bond dissociation enthalpy (kcal/mol)
C-N: [NH2] + O=[C]C=CC(=O)CC(=O)O | 100.4
C-C: N[C]=O + [CH]=CC(=O)CC(=O)O | 98.3
C-C: [CH]=CC(N)=O + O=[C]CC(=O)O | 96.0
C-C: NC(=O)C=C[C]=O + [CH2]C(=O)O | 78.6
C-C: [CH2]C(=O)C=CC(N)=O + O=[C]O | 86.1
C-O: NC(=O)C=CC(=O)C[C]=O + [OH] | 109.3
N-H: [NH]C(=O)C=CC(=O)CC(=O)O + [H] | 112.9
C-H: NC(=O)[C]=CC(=O)CC(=O)O + [H] | 108.7
C-H: NC(=O)C=[C]C(=O)CC(=O)O + [H] | 108.2
C-H: NC(=O)C=CC(=O)[CH]C(=O)O + [H] | 90.6
O-H: NC(=O)C=CC(=O)CC([O])=O + [H] | 111.0

**NC(=O)CC(=O)C=CCc1ccccc1**

C-N: [NH2] + O=[C]CC(=O)C=CCc1ccccc1 | 101.2
C-C: N[C]=O + [CH2]C(=O)C=CCc1ccccc1 | 82.2
C-C: [CH2]C(N)=O + O=[C]C=CCc1ccccc1 | 81.1
C-C: NC(=O)C[C]=O + [CH]=CCc1ccccc1 | 99.1
C-C: [CH]=CC(=O)CC(N)=O + [CH2]c1ccccc1 | 90.0
C-C: [CH2]C=CC(=O)CC(N)=O + [c]1ccccc1 | 86.3
N-H: [NH]C(=O)CC(=O)C=CCc1ccccc1 + [H] | 114.0
C-H: NC(=O)[CH]C(=O)C=CCc1ccccc1 + [H] | 90.4
C-H: NC(=O)CC(=O)[C]=CCc1ccccc1 + [H] | 109.7
C-H: NC(=O)CC(=O)C=[C]Cc1ccccc1 + [H] | 107.4
C-H: NC(=O)CC(=O)C=C[CH]c1ccccc1 + [H] | 79.1
C-H: NC(=O)CC(=O)C=CCc1[c]cccc1 + [H] | 112.7
C-H: NC(=O)CC(=O)C=CCc1c[c]ccc1 + [H] | 112.7
C-H: NC(=O)CC(=O)C=CCc1cc[c]cc1 + [H] | 113.0

**NC(=O)CC(=O)C=Cc1cccs1**

C-N: [NH2] + O=[C]CC(=O)C=Cc1cccs1 | 101.5
C-C: N[C]=O + [CH2]C(=O)C=Cc1cccs1 | 82.2
C-C: [CH2]C(N)=O + O=[C]C=Cc1cccs1 | 81.2
C-C: NC(=O)C[C]=O + [CH]=Cc1cccs1 | 99.8
C-C: [CH]=CC(=O)CC(N)=O + [c]1cccs1 | 124.1
N-H: [NH]C(=O)CC(=O)C=Cc1cccs1 + [H] | 115.0
C-H: NC(=O)[CH]C(=O)C=Cc1cccs1 + [H] | 91.6
C-H: NC(=O)CC(=O)[C]=Cc1cccs1 + [H] | 112.2
C-H: NC(=O)CC(=O)C=[C]c1cccs1 + [H] | 102.8
C-H: NC(=O)CC(=O)C=Cc1[c]ccs1 + [H] | 116.2
C-H: NC(=O)CC(=O)C=Cc1c[c]cs1 + [H] | 115.9
C-H: NC(=O)CC(=O)C=Cc1cc[c]s1 + [H] | 117.6